Calculated bond dissociation enthalpy by substituent (gas phase, 298.15 K, from a machine-learned potential, ±0.03 eV):

substituent,molecule,product,bond dissociation enthalpy (eV)
ethynyl,C#CC(NC(=O)c1ccccc1)C(C)=O,C#C[C](NC(=O)c1ccccc1)C(C)=O + [H],3.231
vinyl,C=CC(NC(=O)c1ccccc1)C(C)=O,C=C[C](NC(=O)c1ccccc1)C(C)=O + [H],3.420
H,CC(=O)CNC(=O)c1ccccc1,CC(=O)[CH]NC(=O)c1ccccc1 + [H],3.521
methyl,CC(=O)C(C)NC(=O)c1ccccc1,C[C](NC(=O)c1ccccc1)C(C)=O + [H],3.522
acetyl,CC(=O)C(NC(=O)c1ccccc1)C(C)=O,CC(=O)[C](NC(=O)c1ccccc1)C(C)=O + [H],3.589
carbamoyl,CC(=O)C(NC(=O)c1ccccc1)C(N)=O,CC(=O)[C](NC(=O)c1ccccc1)C(N)=O + [H],3.592
methoxycarbonyl,COC(=O)C(NC(=O)c1ccccc1)C(C)=O,COC(=O)[C](NC(=O)c1ccccc1)C(C)=O + [H],3.599
isopropyl,CC(=O)C(NC(=O)c1ccccc1)C(C)C,CC(=O)[C](NC(=O)c1ccccc1)C(C)C + [H],3.665
acetoxy,CC(=O)OC(NC(=O)c1ccccc1)C(C)=O,CC(=O)O[C](NC(=O)c1ccccc1)C(C)=O + [H],3.681
methylthio,CSC(NC(=O)c1ccccc1)C(C)=O,CS[C](NC(=O)c1ccccc1)C(C)=O + [H],3.715
fluoro,CC(=O)C(F)NC(=O)c1ccccc1,CC(=O)[C](F)NC(=O)c1ccccc1 + [H],3.835
nitro,CC(=O)C(NC(=O)c1ccccc1)[N+](=O)[O-],CC(=O)[C](NC(=O)c1ccccc1)[N+](=O)[O-] + [H],3.889